**Computed vibrations (isolated molecules, harmonic)**

C[Si](C)(C)NC(=O)NCN, C5H15N3OSi:

Harmonic vibrations (cm^-1): 46, 56, 93, 108, 129, 142, 157, 161, 187, 195, 207, 237, 266, 282, 327, 385, 392, 484, 520, 634, 682, 690, 705, 715, 756, 771, 796, 812, 857, 871, 876, 892, 911, 1008, 1120, 1130, 1201, 1273, 1287, 1289, 1295, 1402, 1413, 1436, 1453, 1464, 1465, 1466, 1473, 1482, 1487, 1542, 1666, 1729, 3027, 3030, 3031, 3088, 3109, 3110, 3111, 3113, 3130, 3131, 3146, 3509, 3598, 3616, 3635
Zero-point energy: 5.753 eV
Entropy at 298.15 K (vibrations below 60 cm^-1 counted as 60): 494.9 J/(mol K)
Rotational constants (GHz): 2.262, 0.546, 0.531

C[Si](C)(C)NC(=O)NCl, C4H11ClN2OSi:

Harmonic vibrations (cm^-1): 43, 77, 100, 140, 149, 157, 161, 168, 193, 194, 238, 260, 283, 450, 491, 526, 608, 657, 684, 704, 708, 741, 766, 788, 825, 873, 874, 883, 907, 1028, 1251, 1290, 1291, 1298, 1357, 1454, 1463, 1464, 1464, 1472, 1481, 1490, 1750, 3029, 3032, 3033, 3113, 3113, 3114, 3116, 3128, 3130, 3581, 3607
Zero-point energy: 4.228 eV
Entropy at 298.15 K (vibrations below 60 cm^-1 counted as 60): 467.5 J/(mol K)
Rotational constants (GHz): 1.883, 0.637, 0.562

C[Si](C)(C)NC(=O)NOc1ccccc1, C10H16N2O2Si:

Harmonic vibrations (cm^-1): 18, 27, 31, 72, 100, 104, 140, 157, 159, 165, 191, 194, 224, 245, 273, 278, 312, 359, 417, 506, 510, 540, 576, 616, 620, 652, 683, 702, 704, 706, 713, 747, 766, 776, 803, 824, 837, 841, 873, 876, 894, 914, 984, 1001, 1015, 1023, 1042, 1088, 1102, 1171, 1179, 1235, 1255, 1289, 1290, 1297, 1330, 1348, 1426, 1453, 1462, 1464, 1464, 1472, 1481, 1491, 1492, 1527, 1645, 1649, 1759, 3029, 3031, 3032, 3112, 3112, 3114, 3114, 3128, 3129, 3186, 3194, 3204, 3212, 3235, 3565, 3609
Zero-point energy: 6.794 eV
Entropy at 298.15 K (vibrations below 60 cm^-1 counted as 60): 554.3 J/(mol K)
Rotational constants (GHz): 0.989, 0.266, 0.248

C[Si](C)(C)NC(=O)N[SiH3], C4H14N2OSi2:

Harmonic vibrations (cm^-1): 46, 74, 84, 119, 141, 156, 162, 162, 196, 200, 210, 224, 246, 283, 338, 360, 507, 616, 631, 683, 700, 703, 708, 736, 740, 774, 805, 816, 870, 872, 872, 913, 967, 968, 977, 1071, 1190, 1288, 1290, 1296, 1376, 1453, 1463, 1464, 1465, 1472, 1482, 1503, 1713, 2252, 2287, 2289, 3027, 3031, 3031, 3109, 3110, 3111, 3113, 3130, 3132, 3621, 3642
Zero-point energy: 4.914 eV
Entropy at 298.15 K (vibrations below 60 cm^-1 counted as 60): 487.6 J/(mol K)
Rotational constants (GHz): 2.517, 0.539, 0.519